# Conformers (calculated, gas phase, atoms numbered as in the SMILES, hydrogens last, ±0.4 kJ/mol)

## COC(=O)c1cc2ccncc2c(C)c1C

{"conformer": "1", "shape": "C1-O2-C3-O4 2°; O2-C3-C5-C6 33°", "delta_e_kj_per_mol": 0.00}
{"conformer": "2", "shape": "C1-O2-C3-O4 1°; O2-C3-C5-C6 -139°", "delta_e_kj_per_mol": 3.68}

## NC(=O)CC=O

{"conformer": "1", "shape": "H7-N1-C2-O3 168°; N1-C2-C4-C5 24°; C2-C4-C5-O6 -16°; hydrogen bond N1-H···O6 1.99 Å", "delta_e_kj_per_mol": 0.00}
{"conformer": "2", "shape": "H7-N1-C2-O3 -2°; N1-C2-C4-C5 -124°; C2-C4-C5-O6 137°", "delta_e_kj_per_mol": 6.31}